Computed enthalpies of homolysis (isolated molecules, 298.15 K, from a machine-learned potential, ±1.9 kJ/mol)

C#CCCS(=O)(=O)O:

bond: radicals formed | enthalpy of homolysis (kJ/mol)
- C-H: [C]#CCCS(=O)(=O)O + [H] (hydrogen atom) | 560.1
- C-C: [C]#C + [CH2]CS(=O)(=O)O | 524.9
- O-H: C#CCCS([O])(=O)=O + [H] (hydrogen atom) | 458.2
- C-H: C#CC[CH]S(=O)(=O)O + [H] (hydrogen atom) | 428.4
- O-S: C#CCC[S](=O)=O + [OH] (hydroxyl radical) | 381.6
- C-H: C#C[CH]CS(=O)(=O)O + [H] (hydrogen atom) | 376.0
- C-C: C#C[CH2] + [CH2]S(=O)(=O)O | 344.4
- C-S: C#CC[CH2] + O=[S](=O)O | 334.8

C=C(C)CS(=O)(=O)O:

- C-H: [CH]=C(C)CS(=O)(=O)O + [H] (hydrogen atom) | 470.8
- O-H: C=C(C)CS([O])(=O)=O + [H] (hydrogen atom) | 455.5
- C-C: C=[C]C + [CH2]S(=O)(=O)O | 427.7
- C-C: C=[C]CS(=O)(=O)O + [CH3] (methyl radical) | 426.8
- C-H: C=C(C)[CH]S(=O)(=O)O + [H] (hydrogen atom) | 380.9
- O-S: C=C(C)C[S](=O)=O + [OH] (hydroxyl radical) | 376.9
- C-H: [CH2]C(=C)CS(=O)(=O)O + [H] (hydrogen atom) | 373.0
- C-S: [CH2]C(=C)C + O=[S](=O)O | 276.9

CC(=O)OCS(=O)(=O)O:

- O-H: CC(=O)OCS([O])(=O)=O + [H] (hydrogen atom) | 468.0
- C-O: C[C]=O (acetyl radical) + [O]CS(=O)(=O)O | 427.0
- C-H: CC(=O)O[CH]S(=O)(=O)O + [H] (hydrogen atom) | 418.3
- C-H: [CH2]C(=O)OCS(=O)(=O)O + [H] (hydrogen atom) | 413.6
- C-C: [CH3] (methyl radical) + O=[C]OCS(=O)(=O)O | 413.5
- O-S: CC(=O)OC[S](=O)=O + [OH] (hydroxyl radical) | 383.4
- C-O: CC([O])=O + [CH2]S(=O)(=O)O | 373.6
- C-S: [CH2]OC(C)=O + O=[S](=O)O | 316.8

CC(C)(C)CS(=O)(=O)O:

- O-H: CC(C)(C)CS([O])(=O)=O + [H] (hydrogen atom) | 451.1
- C-H: [CH2]C(C)(C)CS(=O)(=O)O + [H] (hydrogen atom) | 427.3
- C-H: CC(C)(C)[CH]S(=O)(=O)O + [H] (hydrogen atom) | 417.3
- C-C: C[C](C)C (tert-butyl radical) + [CH2]S(=O)(=O)O | 372.5
- O-S: CC(C)(C)C[S](=O)=O + [OH] (hydroxyl radical) | 372.4
- C-C: [CH3] (methyl radical) + C[C](C)CS(=O)(=O)O | 352.4
- C-S: [CH2]C(C)(C)C + O=[S](=O)O | 327.2

CC(C)CS(=O)(=O)O:

- O-H: CC(C)CS([O])(=O)=O + [H] (hydrogen atom) | 451.4
- C-H: [CH2]C(C)CS(=O)(=O)O + [H] (hydrogen atom) | 428.6
- C-H: CC(C)[CH]S(=O)(=O)O + [H] (hydrogen atom) | 419.3
- C-H: C[C](C)CS(=O)(=O)O + [H] (hydrogen atom) | 397.2
- C-C: C[CH]C (isopropyl radical) + [CH2]S(=O)(=O)O | 381.7
- O-S: CC(C)C[S](=O)=O + [OH] (hydroxyl radical) | 373.1
- C-C: [CH3] (methyl radical) + C[CH]CS(=O)(=O)O | 364.7
- C-S: [CH2]C(C)C + O=[S](=O)O | 330.5

CCCS(=O)(=O)O:

- O-H: CCCS([O])(=O)=O + [H] (hydrogen atom) | 451.5
- C-H: [CH2]CCS(=O)(=O)O + [H] (hydrogen atom) | 425.3
- C-H: CC[CH]S(=O)(=O)O + [H] (hydrogen atom) | 421.1
- C-H: C[CH]CS(=O)(=O)O + [H] (hydrogen atom) | 410.3
- C-C: [CH2]C (ethyl radical) + [CH2]S(=O)(=O)O | 387.8
- C-C: [CH3] (methyl radical) + [CH2]CS(=O)(=O)O | 376.8
- O-S: CCC[S](=O)=O + [OH] (hydroxyl radical) | 375.6
- C-S: [CH2]CC + O=[S](=O)O | 331.8

CN(C)CS(=O)(=O)O:

- C-H: [CH2]N(C)CS(=O)(=O)O + [H] (hydrogen atom) | 388.1
- C-H: CN(C)[CH]S(=O)(=O)O + [H] (hydrogen atom) | 376.7
- O-H: CN(C)CS([O])(=O)=O + [H] (hydrogen atom) | 359.5
- C-N: C[N]C + [CH2]S(=O)(=O)O | 341.3
- O-S: CN(C)C[S](=O)=O + [OH] (hydroxyl radical) | 338.0
- C-N: [CH3] (methyl radical) + C[N]CS(=O)(=O)O | 331.0
- C-S: [CH2]N(C)C + O=[S](=O)O | 290.5

COC(=O)CS(=O)(=O)O:

- O-H: COC(=O)CS([O])(=O)=O + [H] (hydrogen atom) | 473.0
- C-H: [CH2]OC(=O)CS(=O)(=O)O + [H] (hydrogen atom) | 432.9
- C-O: C[O] (methoxy radical) + O=[C]CS(=O)(=O)O | 432.6
- C-H: COC(=O)[CH]S(=O)(=O)O + [H] (hydrogen atom) | 416.5
- C-C: CO[C]=O + [CH2]S(=O)(=O)O | 401.3
- O-S: COC(=O)C[S](=O)=O + [OH] (hydroxyl radical) | 392.6
- C-O: [CH3] (methyl radical) + [O]C(=O)CS(=O)(=O)O | 389.9
- C-S: [CH2]C(=O)OC + O=[S](=O)O | 310.3